Bond dissociation enthalpy by substituent, computed (gas phase, 298.15 K, ±0.5 kcal/mol)

substituent: molecule, product, bond dissociation enthalpy (kcal/mol)
tert-butyl: COP(=O)(OC)OC(C)CCC(C)(C)C, C[CH]OP(=O)(OC)OC + [CH2]CC(C)(C)C, 89.3
isopropyl: COP(=O)(OC)OC(C)CCC(C)C, C[CH]OP(=O)(OC)OC + [CH2]CC(C)C, 90.0
H: CCC(C)OP(=O)(OC)OC, [CH2]C + C[CH]OP(=O)(OC)OC, 90.3
ethynyl: C#CCCC(C)OP(=O)(OC)OC, C#CC[CH2] + C[CH]OP(=O)(OC)OC, 91.0
cyclopropyl: COP(=O)(OC)OC(C)CCC1CC1, C[CH]OP(=O)(OC)OC + [CH2]CC1CC1, 91.2
carboxy: COP(=O)(OC)OC(C)CCC(=O)O, C[CH]OP(=O)(OC)OC + [CH2]CC(=O)O, 91.3
nitro: COP(=O)(OC)OC(C)CC[N+](=O)[O-], C[CH]OP(=O)(OC)OC + [CH2]C[N+](=O)[O-], 93.3
hydroxy: COP(=O)(OC)OC(C)CCO, C[CH]OP(=O)(OC)OC + [CH2]CO, 95.1

dimethylamino: CN(C)c1ccc(CN)cc1, CN(C)c1c[c]c(CN)cc1 + [H], 111.9
amino: NCc1ccc(N)cc1, NCc1[c]cc(N)cc1 + [H], 112.2
methoxy: COc1ccc(CN)cc1, COc1c[c]c(CN)cc1 + [H], 112.2
hydroxymethyl: NCc1ccc(CO)cc1, NCc1[c]cc(CO)cc1 + [H], 112.3
carbamoyl: NCc1ccc(C(N)=O)cc1, NCc1[c]cc(C(N)=O)cc1 + [H], 112.7
chloro: NCc1ccc(Cl)cc1, NCc1[c]cc(Cl)cc1 + [H], 112.7
methoxycarbonyl: COC(=O)c1ccc(CN)cc1, COC(=O)c1c[c]c(CN)cc1 + [H], 112.8
formyl: NCc1ccc(C=O)cc1, NCc1[c]cc(C=O)cc1 + [H], 112.9

H: C#CC1CCNC1, C#CC1[CH]CNC1 + [H], 98.5
hydroxymethyl: C#CC1CCN(CO)C1, C#CC1[CH]CN(CO)C1 + [H], 98.5
benzyl: C#CC1CCN(Cc2ccccc2)C1, C#CC1[CH]CN(Cc2ccccc2)C1 + [H], 98.6
mercapto: C#CC1CCN(S)C1, C#CC1[CH]CN(S)C1 + [H], 98.7
acetoxy: C#CC1CCN(OC(C)=O)C1, C#CC1[CH]CN(OC(C)=O)C1 + [H], 98.8
hydroxy: C#CC1CCN(O)C1, C#CC1[CH]CN(O)C1 + [H], 98.9
acetamido: C#CC1CCN(NC(C)=O)C1, C#CC1[CH]CN(NC(C)=O)C1 + [H], 99.3
phenyl: C#CC1CCN(c2ccccc2)C1, C#CC1[CH]CN(c2ccccc2)C1 + [H], 99.4